## Calculated enthalpies of homolysis of C=CN1CCC(C(C)C)CC1=O (gas phase, 298.15 K, ±0.5 kcal/mol)

bond: radicals formed, enthalpy of homolysis (kcal/mol)
- C-N: [CH]=C + CC(C)C1CC[N]C(=O)C1, 107.8
- C-C: C=CN1CC[CH]CC1=O + C[CH]C, 86.7
- C-C: C=CN1CCC([CH]C)CC1=O + [CH3], 87.7
- C-H: [CH]=CN1CCC(C(C)C)CC1=O + [H], 111.9
- C-H: C=[C]N1CCC(C(C)C)CC1=O + [H], 112.2
- C-H: C=CN1[CH]CC(C(C)C)CC1=O + [H], 92.9
- C-H: C=CN1C[CH]C(C(C)C)CC1=O + [H], 99.3
- C-H: C=CN1CC[C](C(C)C)CC1=O + [H], 97.6
- C-H: C=CN1CCC([C](C)C)CC1=O + [H], 96.6
- C-H: [CH2]C(C)C1CCN(C=C)C(=O)C1 + [H], 101.6
- C-H: C=CN1CCC(C(C)C)[CH]C1=O + [H], 93.2